Computed isomers (isolated molecules, 298.15 K)

C8H13NO (±0.02 eV):

isomer,ΔH relative to the lowest isomer listed (eV)
CC#CC/C(=N\CC)OC,1.368
CC(=O)C/N=C/CC1CC1,0.701
NC(=O)C/C=C/CC1CC1,0.000

C14H11NO3 (±0.012 eV):

isomer,ΔH relative to the lowest isomer listed (eV)
O=[N+]([O-])c1ccc(/C=C\c2cccc(O)c2)cc1,0.126
O=[N+]([O-])c1ccc(/C=C/c2cccc(O)c2)cc1,0.000

C7H10N2O2 (±0.02 eV):

isomer,ΔH relative to the lowest isomer listed (eV)
C#CC1CCN([N+](=O)[O-])CC1,5.525
C#CN1CCC([N+](=O)[O-])CC1,5.334
C#C[C@H]1CCC[C@@H]([N+](=O)[O-])N1,5.104
C#CN1CCO[C@H](C(N)=O)C1,2.691
C#CN1CCN(C(=O)O)CC1,2.187
N#CCOC(=O)NCC1CC1,1.563
N#CCNC(=O)OCC1CC1,1.488
CC(=O)CC(=N)OCCC#N,1.231
CC(=O)N1CCO[C@H](C#N)C1,1.215
N#CN1CCC(C(=O)O)CC1,0.642
N#C[C@H]1CCC[C@H](C(=O)O)N1,0.403
N#CC1CCN(C(=O)O)CC1,0.000

C12H16O2Si (±0.011 eV):

isomer,ΔH relative to the lowest isomer listed (eV)
C=CO[C@H](/C=C\[SiH3])c1ccc(OC)cc1,0.028
C=CO[C@H](/C=C/[SiH3])c1ccc(OC)cc1,0.000

C16H20ClFO2 (±0.013 eV):

isomer,ΔH relative to the lowest isomer listed (eV)
COc1ccc(O[C@H]2C[C@H](Cl)[C@@H]3[C@H](CF)CC[C@H]32)cc1,0.481
COc1ccc(O[C@H]2C[C@H](Cl)[C@H]3[C@H](CF)CC[C@@H]32)cc1,0.365
COc1ccc(O[C@H]2C[C@H](Cl)[C@@H]3[C@@H](CF)CC[C@H]32)cc1,0.345
COc1ccc(O[C@H]2C[C@H](Cl)[C@H]3[C@H](CF)CC[C@H]32)cc1,0.000

C8H9N3O (±0.02 eV):

isomer,ΔH relative to the lowest isomer listed (eV)
c1ccc(ON2CCN=N2)cc1,3.757
CCOc1ccc2[nH]nnc2c1,1.553
C=Cc1ccc(NC(C)=O)nn1,1.284
N#CC[C@](N)(O)c1ccncc1,0.613
NCc1nc2ccc(O)cc2[nH]1,0.000

C11H16N4O4S (±0.04 eV):

isomer,ΔH relative to the lowest isomer listed (eV)
CCO[C@]1(S(N)(=O)=O)[C@H]2CCN[C@]21/C=N\c1ccon1,2.996
O=[N+]([O-])c1cc(S(=O)(=O)N[C@H]2CC[C@@H]3CCC[C@@H]32)n[nH]1,2.827
O=S(=O)(N[C@H]1C[C@]23CCO[C@H]2NC[C@@H]3O1)c1cnc[nH]1,0.000

C13H27NS (±0.011 eV):

isomer,ΔH relative to the lowest isomer listed (eV)
C[C@H]1CCCC[C@@H]1[C@](C)(CS)CN(C)C,0.106
C[C@H]1CCCC[C@@H]1[C@@](C)(CS)CN(C)C,0.029
C[C@H]1CCCC[C@H]1[C@@](C)(CS)CN(C)C,0.011
C[C@H]1CCCC[C@H]1[C@](C)(CS)CN(C)C,0.000